# Heats of reaction (calculated, isolated molecules, 298.15 K, machine-learned potential, ±0.03 eV)

reaction: reaction enthalpy (eV) | Gibbs energy of reaction (eV)
CSC1CCN(Br)C(=O)C1 + chlorine (ClCl) -> CSC1(Cl)CCN(Br)C(=O)C1 + hydrogen chloride (Cl): -1.337 | -1.291
CSC1CCN(Br)C(=O)C1 + chlorine (ClCl) -> CSC1CCN(Br)C(=O)C1Cl + hydrogen chloride (Cl): -1.175 | -1.149
CSC1CCN(Br)C(=O)C1 + hydrogen peroxide (OO) -> CS(=O)C1CCN(Br)C(=O)C1 + water (O): -2.256 | -2.196